Computed reaction enthalpies from bond strengths (gas phase, 298.15 K, bond dissociation enthalpies in kJ/mol, from a machine-learned potential, ±2 kJ/mol)

CC(Br)=Cc1ccc(N)cc1 + hydrogen chloride (Cl) -> Nc1ccc(C=C(Br)CCl)cc1 + hydrogen ([H][H])
Broken: C-H in CC(Br)=Cc1ccc(N)cc1 357.4, Cl-H in hydrogen chloride (Cl) 431.1
Formed: C-Cl in Nc1ccc(C=C(Br)CCl)cc1 280.6, H-H in hydrogen ([H][H]) 435.4
ΔH = 788.5 - 716.0 = 72.5 kJ/mol